Computed conformers of C=CC/C=N\OC(=O)CSC (isolated molecules, atoms numbered as in the SMILES, hydrogens last, ±0.1 kcal/mol):

| conformer | shape | relative energy (kcal/mol) |
| --- | --- | --- |
| 1 | C1-C2-C3-C4 117°; C2-C3-C4-N5 75°; C4-N5-O6-C7 -165°; N5-O6-C7-O8 -1°; O6-C7-C9-S10 -83° | 0.00 |
| 2 | C1-C2-C3-C4 118°; C2-C3-C4-N5 84°; C4-N5-O6-C7 160°; N5-O6-C7-O8 -3°; O6-C7-C9-S10 85° | 0.38 |
| 3 | C1-C2-C3-C4 -11°; C2-C3-C4-N5 89°; C4-N5-O6-C7 170°; N5-O6-C7-O8 -1°; O6-C7-C9-S10 86° | 0.42 |
| 4 | C1-C2-C3-C4 113°; C2-C3-C4-N5 -92°; C4-N5-O6-C7 -172°; N5-O6-C7-O8 -177°; O6-C7-C9-S10 79° | 0.53 |